Calculated positions (Å), a relaxed molecule. Atoms in the order of the SMILES, hydrogens last

CO[C@@H](C#N)CCCl

Bonds of each atom but hydrogen, with their lengths:
C1: O2 1.418, H9 1.092, H10 1.084, H11 1.093
O2: C1 1.418, C3 1.402
C3: O2 1.402, C4 1.481, C6 1.520, H12 1.095
C4: C3 1.481, N5 1.156
N5: C4 1.156
C6: C3 1.520, C7 1.513, H13 1.089, H14 1.091
C7: C6 1.513, Cl8 1.789, H15 1.084, H16 1.085
Cl8: C7 1.789

Triple bond: C4#N5

C3 [C@@H]: H12, C4, C6 clockwise seen from O2

Positions:
C1 -1.711 1.128 -0.978
O2 -0.735 0.109 -0.833
C3 -0.270 -0.013 0.484
C4 -1.337 -0.521 1.377
N5 -2.177 -0.919 2.064
C6 0.912 -0.969 0.483
C7 2.042 -0.478 -0.395
Cl8 2.716 1.063 0.215
H9 -2.601 0.905 -0.386
H10 -1.974 1.162 -2.029
H11 -1.305 2.095 -0.671
H12 0.044 0.962 0.870
H13 1.260 -1.107 1.506
H14 0.574 -1.935 0.105
H15 1.703 -0.291 -1.408
H16 2.860 -1.190 -0.406